## Bracelet cut from copper, Cu50, computed

Root-mean-square spreads of the atoms along three axes (Å): as cut 4.9 × 4.3 × 1.1, relaxed 2.6 × 2.4 × 1.8

Energy released: 27.9 eV, error not measured

---

## Cross cut from silicon, H58Si45, heated, 1.5 ps at each temperature

| temperature (K) | bonds left from before heating | pieces | outcome |
| --- | --- | --- | --- |
| 300 | 100% | 1 | holds its shape |
| 700 | 100% | 1 | holds its shape |
| 1100 | 100% | 1 | holds its shape |
| 1600 | 100% | 1 | bends but holds |
| 2200 | 100% | 1 | bends but holds |

---

## Gate cut from table salt, Na15Cl15

Root-mean-square spreads of the atoms along three axes (Å): as cut 7.2 × 2.6 × 1.4, relaxed 3.1 × 2.6 × 1.6

Energy released: 7.0 eV, ±2%

---

## Six-legged bug cut from zinc sulfide, Zn19S19

Root-mean-square spreads of the atoms along three axes (Å): as cut 4.4 × 3.4 × 1.6, relaxed 3.2 × 2.4 × 1.8

Energy released: 35.8 eV, ±2%

As cut (Å):
Zn (-8.08, -5.37, -2.69); S (-6.71, -4.06, -1.34); Zn (-5.36, -5.38, 0.02); Zn (-5.39, -2.70, 2.71); S (-4.03, -4.04, 1.36); S (-4.03, 1.34, 1.33); Zn (-2.69, -2.69, -0.00); Zn (-2.71, 2.70, -0.02); S (-1.31, -4.02, -1.34); S (-1.31, -1.32, 1.33); S (-1.33, 1.38, -1.35); Zn (-0.01, -10.78, -5.35); Zn (0.01, -8.07, -2.71); Zn (-0.02, -5.38, 0.02); Zn (0.00, -2.72, -2.68); Zn (-0.01, -2.67, 2.65); Zn (-0.02, -0.00, 0.01); Zn (-0.01, 5.37, 0.01); S (1.32, -9.40, -4.02); S (1.32, -6.74, -1.33); S (1.36, -4.06, 1.36); S (1.35, -1.37, -1.33); S (1.35, 1.36, 1.36); S (1.34, 4.05, -1.38); S (1.34, 6.73, 1.33); Zn (2.68, -2.73, -0.01); Zn (2.70, 0.01, -2.64); Zn (2.70, 0.03, 2.69); Zn (2.68, 2.67, 0.00); S (4.05, -4.03, -1.33); S (4.06, 1.31, -1.33); Zn (5.39, -5.37, -0.01); Zn (5.36, -0.00, -0.02); S (6.68, -4.03, 1.34); S (6.72, -1.34, -1.34); S (6.71, 1.33, 1.34); S (6.72, 4.00, -1.38); Zn (8.10, 2.69, 0.04)

Relaxed (Å):
Zn (-3.04, -3.43, -0.93); S (-3.85, -1.95, -2.43); Zn (-4.22, -1.02, -0.34); Zn (-3.08, 0.11, 2.23); S (-4.15, -2.95, 0.98); S (-4.20, 1.11, 0.45); Zn (-2.42, -2.18, 2.31); Zn (-2.25, 1.49, -0.66); S (-1.22, -4.75, -1.06); S (-0.42, -3.24, 2.74); S (-0.89, -0.73, -0.18); Zn (-1.89, -0.92, -2.95); Zn (0.23, -3.92, -2.76); Zn (0.44, -6.44, -1.24); Zn (0.88, -1.15, -1.72); Zn (-0.03, -4.55, 0.97); Zn (0.32, -1.38, 1.69); Zn (-0.12, 2.18, -2.23); S (0.02, -1.93, -3.71); S (1.74, -5.62, -2.89); S (1.47, -6.27, 0.77); S (2.35, -2.50, -0.47); S (1.67, 0.34, 2.29); S (-0.54, 3.02, -0.14); S (-2.04, 1.37, -3.03); Zn (2.69, -4.98, -0.78); Zn (4.30, -2.67, -1.67); Zn (3.65, -0.32, 1.50); Zn (0.82, 1.27, 0.38); S (5.01, -4.76, -0.91); S (5.52, -0.97, -2.45); Zn (5.17, -3.63, 0.93); Zn (6.23, -0.64, -0.27); S (5.02, -2.03, 2.49); S (6.89, -2.00, 1.44); S (5.00, 1.15, 0.40); S (1.86, 0.98, -1.85); Zn (4.04, 0.59, -1.60)

---

## Snowman cut from copper, Cu38

Root-mean-square spreads of the atoms along three axes (Å): as cut 4.1 × 1.7 × 1.5, relaxed 2.8 × 1.9 × 1.6

Energy released: 6.7 eV, error not measured

---

## Spider cut from diamond, C22H28, heated, 1.5 ps at each temperature

| temperature (K) | bonds left from before heating | pieces | outcome |
| --- | --- | --- | --- |
| 300 | 100% | 1 | holds its shape |
| 700 | 100% | 1 | holds its shape |
| 1100 | 100% | 1 | holds its shape |
| 1600 | 100% | 1 | holds its shape |
| 2200 | 100% | 1 | holds its shape |